## Calculated bonds broken and formed (isolated molecules, 298.15 K, bond dissociation enthalpies in kcal/mol, from a machine-learned potential, ±0.5 kcal/mol)

O=C(OCS)C(O)CO + chloromethane (CCl) → methane (C) + O=C(OC(S)Cl)C(O)CO; broken H-C in O=C(OCS)C(O)CO 95.6, C-Cl in chloromethane (CCl) 83.6; formed H-C in methane (C) 104.7, C-Cl in O=C(OC(S)Cl)C(O)CO 76.9; ΔH 179.2 - 181.6 = -2.4 kcal/mol

C#CCC(CC=O)=NC + chloromethane (CCl) → C#CCC(CC(C)=O)=NC + hydrogen chloride (Cl); broken C-H in C#CCC(CC=O)=NC 89.1, C-Cl in chloromethane (CCl) 83.6; formed C-C in C#CCC(CC(C)=O)=NC 84.8, H-Cl in hydrogen chloride (Cl) 103.0; ΔH 172.7 - 187.8 = -15.1 kcal/mol

O=C(NC(Br)CO)c1ccccc1 + chloromethane (CCl) → methane (C) + O=C(NC(Cl)(Br)CO)c1ccccc1; broken H-C in O=C(NC(Br)CO)c1ccccc1 96.5, C-Cl in chloromethane (CCl) 83.6; formed H-C in methane (C) 104.7, C-Cl in O=C(NC(Cl)(Br)CO)c1ccccc1 73.9; ΔH 180.1 - 178.6 = 1.5 kcal/mol